# Calculated conformers (gas phase, atoms numbered as in the SMILES, hydrogens last, ±0.004 eV)

## CS[C@@H](Cl)[Si@](C)(COCNc1nn[nH]n1)CN(N)CCO

| conformer | shape | relative energy (eV) |
| --- | --- | --- |
| 1 | C1-S2-C3-Cl4 69°; S2-C3-Si5-C6 -60°; C3-Si5-C7-O8 -169°; Si5-C7-O8-C9 174°; C7-O8-C9-N10 67° | 0.000 |
| 2 | C1-S2-C3-Cl4 -72°; S2-C3-Si5-C6 41°; C3-Si5-C7-O8 -165°; Si5-C7-O8-C9 158°; C7-O8-C9-N10 -65° | 0.087 |
| 3 | C1-S2-C3-Cl4 66°; S2-C3-Si5-C6 52°; C3-Si5-C7-O8 150°; Si5-C7-O8-C9 170°; C7-O8-C9-N10 -68°; hydrogen bond O21-H···N12 2.01 Å | 0.195 |
| 4 | C1-S2-C3-Cl4 65°; S2-C3-Si5-C6 47°; C3-Si5-C7-O8 153°; Si5-C7-O8-C9 66°; C7-O8-C9-N10 62° | 0.254 |
| 5 | C1-S2-C3-Cl4 69°; S2-C3-Si5-C6 -154°; C3-Si5-C7-O8 -20°; Si5-C7-O8-C9 -111°; C7-O8-C9-N10 68°; hydrogen bond O21-H···N15 2.17 Å | 0.257 |

## FC(F)(F)NCOCOc1nnsn1

| conformer | shape | relative energy (eV) |
| --- | --- | --- |
| 1 | F1-C2-N5-C6 -175°; C2-N5-C6-O7 -69°; N5-C6-O7-C8 -87°; C6-O7-C8-O9 63°; O7-C8-O9-C10 66° | 0.000 |
| 2 | F1-C2-N5-C6 -61°; C2-N5-C6-O7 77°; N5-C6-O7-C8 -159°; C6-O7-C8-O9 67°; O7-C8-O9-C10 64° | 0.095 |
| 3 | F1-C2-N5-C6 -68°; C2-N5-C6-O7 70°; N5-C6-O7-C8 -166°; C6-O7-C8-O9 -69°; O7-C8-O9-C10 -179° | 0.102 |
| 4 | F1-C2-N5-C6 172°; C2-N5-C6-O7 71°; N5-C6-O7-C8 -167°; C6-O7-C8-O9 -66°; O7-C8-O9-C10 -72° | 0.109 |

19
FC(F)(F)NCOCOc1nnsn1 conformer 1, 0.000 eV
F -1.3287 -1.6062 -2.2782
C -1.5645 -0.7044 -1.3276
F -2.8682 -0.4287 -1.3063
F -0.9489 0.4300 -1.7228
N -1.1453 -1.2054 -0.0918
C -1.4164 -0.4196 1.0789
O -0.6838 0.7973 1.1847
C 0.5520 0.6691 1.7837
O 1.4265 -0.1816 1.0235
C 1.7771 0.2853 -0.1786
N 1.8944 1.6239 -0.4239
N 2.2555 1.8305 -1.6497
S 2.4308 0.3787 -2.4166
N 2.0291 -0.5533 -1.1580
H -0.2042 -1.5678 -0.1470
H -2.4622 -0.1327 1.0670
H -1.2128 -1.0435 1.9495
H 0.9748 1.6644 1.8656
H 0.4951 0.1640 2.7476

19
FC(F)(F)NCOCOc1nnsn1 conformer 2, 0.095 eV
F -0.0914 -1.7096 -0.9257
C -1.4100 -1.6719 -0.6547
F -1.9805 -2.6021 -1.4167
F -1.5346 -2.0217 0.6243
N -2.0333 -0.4380 -0.8880
C -1.5657 0.6842 -0.1398
O -0.3292 1.1595 -0.6741
C 0.4045 1.9160 0.2203
O 0.8762 1.1154 1.3092
C 1.7440 0.1553 0.9765
N 2.5255 0.2546 -0.1422
N 3.3003 -0.7767 -0.2497
S 3.0252 -1.7922 1.0237
N 1.8821 -0.9038 1.7402
H -2.1146 -0.2575 -1.8776
H -1.4382 0.3849 0.8990
H -2.3076 1.4798 -0.2060
H 1.2378 2.3384 -0.3303
H -0.1906 2.6854 0.7117

19
FC(F)(F)NCOCOc1nnsn1 conformer 3, 0.102 eV
F 1.3091 -3.2647 -0.5984
C 1.9074 -2.4453 -1.4785
F 3.0288 -3.0555 -1.8579
F 1.0887 -2.3544 -2.5268
N 2.2167 -1.1678 -0.9923
C 1.1427 -0.2854 -0.6831
O 0.4398 -0.7275 0.4799
C -0.7672 -0.1077 0.6525
O -0.5099 1.2708 0.9990
C -1.5916 2.0008 1.2145
N -1.4049 3.3278 1.5192
N -2.5400 3.9094 1.7053
S -3.7688 2.8166 1.5000
N -2.8225 1.5420 1.1582
H 2.9308 -1.2113 -0.2812
H 0.4548 -0.2457 -1.5289
H 1.5544 0.7047 -0.5017
H -1.3800 -0.1151 -0.2540
H -1.2882 -0.5915 1.4739

19
FC(F)(F)NCOCOc1nnsn1 conformer 4, 0.109 eV
F 4.2842 0.6738 -0.1452
C 3.1514 0.2507 0.4136
F 3.4087 -0.8366 1.1408
F 2.7748 1.2069 1.2776
N 2.2228 -0.0473 -0.5931
C 1.0007 -0.6783 -0.2196
O 0.1552 0.2295 0.4868
C -0.9018 -0.3885 1.1192
O -1.8258 -0.9579 0.1793
C -2.5789 -0.0960 -0.5021
N -2.7342 1.2040 -0.0995
N -3.5354 1.8365 -0.8966
S -4.0449 0.8042 -2.0805
N -3.2214 -0.4921 -1.5790
H 2.1036 0.7353 -1.2183
H 1.2196 -1.5417 0.4102
H 0.5010 -1.0131 -1.1265
H -0.5825 -1.2497 1.7060
H -1.3972 0.3603 1.7269

## N#CC/C=C\CC(=O)O

| conformer | shape | relative energy (eV) |
| --- | --- | --- |
| 1 | C2-C3-C4-C5 36°; C4-C5-C6-C7 58°; C5-C6-C7-O8 -11°; C6-C7-O9-H16 177° | 0.000 |
| 2 | C2-C3-C4-C5 -133°; C4-C5-C6-C7 -73°; C5-C6-C7-O8 33°; C6-C7-O9-H16 -177° | 0.009 |
| 3 | C2-C3-C4-C5 131°; C4-C5-C6-C7 76°; C5-C6-C7-O8 -53°; C6-C7-O9-H16 179° | 0.012 |
| 4 | C2-C3-C4-C5 121°; C4-C5-C6-C7 137°; C5-C6-C7-O8 7°; C6-C7-O9-H16 -179° | 0.021 |
| 5 | C2-C3-C4-C5 124°; C4-C5-C6-C7 -145°; C5-C6-C7-O8 -15°; C6-C7-O9-H16 178° | 0.024 |

16
N#CC/C=C\CC(=O)O conformer 1, 0.000 eV
N 0.8790 -1.5167 1.9976
C 1.1732 -0.5207 1.4901
C 1.5439 0.7286 0.8259
C 1.3733 0.7027 -0.6719
C 0.4226 0.0921 -1.3816
C -0.7191 -0.7369 -0.8693
C -1.6361 -0.0198 0.0888
O -1.4368 1.0465 0.6090
O -2.7443 -0.7469 0.3207
H 0.9380 1.5279 1.2544
H 2.5854 0.9318 1.0717
H 2.1100 1.2795 -1.2150
H 0.4710 0.2106 -2.4560
H -1.3285 -1.0994 -1.6949
H -0.3680 -1.6243 -0.3383
H -3.2635 -0.2548 0.9689

16
N#CC/C=C\CC(=O)O conformer 2, 0.009 eV
N -0.7727 -1.9620 3.5515
C -0.6324 -1.6587 2.4449
C -0.4304 -1.2676 1.0470
C 0.9514 -0.7197 0.8246
C 1.2339 0.4024 0.1652
C 0.2290 1.3251 -0.4612
C -0.3950 0.7622 -1.7172
O -0.6212 -0.4003 -1.9236
O -0.7231 1.7367 -2.5863
H -0.5877 -2.1443 0.4178
H -1.1992 -0.5493 0.7706
H 1.7643 -1.3106 1.2256
H 2.2742 0.6731 0.0450
H 0.6700 2.2910 -0.6911
H -0.6042 1.5192 0.2198
H -1.1568 1.3029 -3.3324

16
N#CC/C=C\CC(=O)O conformer 3, 0.012 eV
N 2.9678 -0.3937 2.8776
C 2.2534 -0.0174 2.0503
C 1.3533 0.4391 0.9875
C 1.3075 -0.5421 -0.1502
C 0.1986 -1.0108 -0.7208
C -1.2091 -0.6562 -0.3259
C -1.6062 0.7139 -0.8253
O -0.9817 1.7227 -0.6281
O -2.7640 0.6927 -1.5100
H 1.7089 1.4060 0.6294
H 0.3672 0.6166 1.4097
H 2.2667 -0.8686 -0.5307
H 0.3041 -1.6903 -1.5559
H -1.3095 -0.6240 0.7605
H -1.9128 -1.3941 -0.6986
H -2.9440 1.6061 -1.7694

16
N#CC/C=C\CC(=O)O conformer 4, 0.021 eV
N 1.6022 1.5238 -3.6187
C 1.2839 1.5168 -2.5076
C 0.8623 1.5022 -1.1038
C -0.5475 0.9960 -0.9604
C -0.9369 -0.0629 -0.2517
C -0.0625 -0.9891 0.5305
C -0.6520 -1.3238 1.8772
O -1.7473 -1.0205 2.2656
O 0.2141 -2.0461 2.6159
H 1.5739 0.8986 -0.5455
H 0.9350 2.5233 -0.7260
H -1.2991 1.5647 -1.4924
H -1.9929 -0.2966 -0.2268
H 0.9435 -0.6073 0.6908
H 0.0563 -1.9401 0.0034
H -0.2330 -2.2389 3.4496

## C[P@@](CCl)c1nsc(NC(=O)[C@@H](O)c2nc(N)ns2)c1CN

| conformer | shape | relative energy (eV) |
| --- | --- | --- |
| 1 | C1-P2-C3-Cl4 174°; C1-P2-C5-N6 -15°; S7-C8-N9-C10 4°; C8-N9-C10-O11 3°; N9-C10-C12-O13 -176°; hydrogen bond N9-H···N22 2.15 Å; hydrogen bond O13-H···O11 1.97 Å | 0.000 |
| 2 | C1-P2-C3-Cl4 172°; C1-P2-C5-N6 -20°; S7-C8-N9-C10 -4°; C8-N9-C10-O11 0°; N9-C10-C12-O13 -172°; hydrogen bond N9-H···N15 2.25 Å; hydrogen bond N9-H···N22 2.21 Å; hydrogen bond O13-H···O11 1.97 Å | 0.020 |
| 3 | C1-P2-C3-Cl4 172°; C1-P2-C5-N6 -21°; S7-C8-N9-C10 14°; C8-N9-C10-O11 -10°; N9-C10-C12-O13 -171°; hydrogen bond N9-H···N15 1.93 Å; hydrogen bond O13-H···O11 2.02 Å; hydrogen bond N17-H···N22 2.30 Å | 0.027 |
| 4 | C1-P2-C3-Cl4 55°; C1-P2-C5-N6 10°; S7-C8-N9-C10 -2°; C8-N9-C10-O11 -2°; N9-C10-C12-O13 -2°; hydrogen bond N9-H···N22 2.10 Å; hydrogen bond O13-H···N15 2.07 Å | 0.044 |
| 5 | C1-P2-C3-Cl4 165°; C1-P2-C5-N6 120°; S7-C8-N9-C10 12°; C8-N9-C10-O11 -8°; N9-C10-C12-O13 -171°; hydrogen bond N9-H···N15 1.94 Å; hydrogen bond O13-H···O11 2.02 Å | 0.215 |

## O[C@@H]1CCO[C@@H]2C[C@H]([C@H](O)F)NCC[C@@H]2C1

| conformer | shape | relative energy (eV) |
| --- | --- | --- |
| 1 | H17-O1-C2-C3 -52°; C7-C8-C9-O10 -69°; C8-C9-O10-H28 -35°; hydrogen bond O10-H···N12 2.14 Å | 0.000 |
| 2 | H17-O1-C2-C3 176°; C7-C8-C9-O10 -167°; C8-C9-O10-H28 15°; hydrogen bond O10-H···N12 2.03 Å | 0.001 |
| 3 | H17-O1-C2-C3 56°; C7-C8-C9-O10 -69°; C8-C9-O10-H28 -36°; hydrogen bond O10-H···N12 2.14 Å | 0.016 |
| 4 | H17-O1-C2-C3 -49°; C7-C8-C9-O10 -168°; C8-C9-O10-H28 4°; hydrogen bond O10-H···N12 2.07 Å | 0.045 |
| 5 | H17-O1-C2-C3 68°; C7-C8-C9-O10 -57°; C8-C9-O10-H28 -12°; hydrogen bond O1-H···N12 1.96 Å; hydrogen bond O1-H···O5 2.30 Å; hydrogen bond O10-H···O5 1.86 Å | 0.065 |

## O=[N+]([O-])/C(=C\CO)C1CC1

| conformer | shape | relative energy (eV) |
| --- | --- | --- |
| 1 | O1-N2-C4-C5 141°; C4-C5-C6-O7 86°; C5-C6-O7-H14 -69°; N2-C4-C8-C9 -149°; hydrogen bond O7-H···O3 2.17 Å | 0.000 |
| 2 | O1-N2-C4-C5 169°; C4-C5-C6-O7 -176°; C5-C6-O7-H14 180°; N2-C4-C8-C9 -154° | 0.025 |
| 3 | O1-N2-C4-C5 143°; C4-C5-C6-O7 89°; C5-C6-O7-H14 -69°; N2-C4-C8-C9 93°; hydrogen bond O7-H···O3 2.18 Å | 0.027 |
| 4 | O1-N2-C4-C5 -156°; C4-C5-C6-O7 164°; C5-C6-O7-H14 -77°; N2-C4-C8-C9 151° | 0.052 |

19
O=[N+]([O-])/C(=C\CO)C1CC1 conformer 1, 0.000 eV
O 0.2404 1.7475 2.0249
N -0.4826 1.2119 1.2021
O -1.6197 1.5845 0.9256
C 0.0698 0.0489 0.4855
C -0.7211 -0.9951 0.2358
C -2.1831 -1.1256 0.5713
O -2.9976 -0.5673 -0.4422
C 1.4944 0.2065 0.1346
C 2.0229 -0.4422 -1.1093
C 1.8470 1.0486 -1.0657
H -0.2533 -1.8204 -0.2850
H -2.3984 -0.6752 1.5414
H -2.4422 -2.1800 0.6224
H -2.8487 0.3824 -0.4009
H 2.1645 0.2815 0.9783
H 3.0243 -0.8406 -1.0699
H 1.3321 -1.0018 -1.7210
H 2.7236 1.6724 -0.9945
H 1.0276 1.4637 -1.6334

19
O=[N+]([O-])/C(=C\CO)C1CC1 conformer 2, 0.025 eV
O 1.0397 -0.3424 -2.5722
N 0.2028 -0.7326 -1.7717
O -0.5053 -1.7212 -1.9320
C 0.0356 0.0512 -0.5412
C -0.9989 -0.1974 0.2658
C -2.0828 -1.2193 0.1588
O -2.9655 -0.9627 1.2434
C 1.0699 1.0842 -0.3401
C 1.4092 1.5435 1.0469
C 2.3846 0.6950 0.2824
H -1.0852 0.4419 1.1350
H -1.6618 -2.2246 0.2147
H -2.5939 -1.1352 -0.8021
H -3.6806 -1.5987 1.2032
H 1.1298 1.8212 -1.1273
H 1.6343 2.5902 1.1766
H 0.8972 1.0831 1.8777
H 3.2756 1.1564 -0.1123
H 2.4952 -0.3326 0.5944

19
O=[N+]([O-])/C(=C\CO)C1CC1 conformer 3, 0.027 eV
O 2.1011 -1.4419 -0.3493
N 1.0421 -1.1638 -0.8863
O 0.7122 -1.5371 -2.0091
C 0.0869 -0.3442 -0.1148
C -0.6404 0.5713 -0.7576
C -0.5885 0.9065 -2.2244
O -1.4786 0.1015 -2.9726
C 0.1043 -0.6448 1.3272
C 0.9902 0.1607 2.2436
C -0.4999 0.3101 2.3150
H -1.3539 1.1161 -0.1540
H 0.4311 0.8245 -2.6038
H -0.9194 1.9328 -2.3629
H -1.1160 -0.7889 -2.9372
H 0.0269 -1.6976 1.5628
H 1.5508 0.9623 1.7884
H 1.4980 -0.3702 3.0328
H -1.0171 -0.1258 3.1549
H -0.9299 1.2285 1.9474

19
O=[N+]([O-])/C(=C\CO)C1CC1 conformer 4, 0.052 eV
O 1.0752 1.6779 1.9225
N 0.6258 0.5619 1.7066
O 0.6070 -0.3537 2.5213
C 0.0655 0.3148 0.3709
C -0.8419 -0.6512 0.2116
C -1.4215 -1.6056 1.2156
O -2.6046 -2.2030 0.7103
C 0.5868 1.2194 -0.6720
C 0.6680 0.7509 -2.0943
C 1.9262 0.9136 -1.2900
H -1.2359 -0.7680 -0.7905
H -0.7195 -2.4169 1.3986
H -1.5947 -1.1189 2.1748
H -3.3182 -1.5671 0.7786
H 0.3753 2.2660 -0.5104
H 0.3508 -0.2557 -2.3195
H 0.4570 1.4769 -2.8634
H 2.5756 1.7469 -1.5060
H 2.4230 0.0118 -0.9647